# Acidities (computed, isolated molecules, 298.15 K, ±2 kJ/mol)

## CN(C)CC(Cl)CCO

ion formed: atom | deprotonation enthalpy (kJ/mol)
CN(C)CC(Cl)CC[O-]: O | 1550.1

## COC(=O)C(Cl)Cc1cccs1

COC(=O)[C-](Cl)Cc1cccs1: C | 1501.6

## COC(=O)CC(Cl)C(N)=O

COC(=O)CC(Cl)C([NH-])=O: N | 1472.3
COC(=O)C[C-](Cl)C(N)=O: C | 1510.7

## COCC(Cl)CN

COCC(Cl)C[NH-]: N | 1609.8

## COCC(Cl)OC(C)=O

[CH2-]C(=O)OC(Cl)COC: C | 1501.7

## COCCC(Cl)CCO

COCCC(Cl)CC[O-]: O | 1539.8